Molecules in contact (calculated, gas phase, best geometry found, against the relaxed molecules far apart, machine-learned potential, ±0.1 kcal/mol):

{"pair": "NC[SiH3] with ethanol, CCO", "energy_gained_on_contact_kcal_per_mol": 7.1}